## Calculated reaction energies (gas phase, 298.15 K, ±0.7 kcal/mol)

reaction: type; reaction enthalpy (kcal/mol)
C#CC(O)C(=O)OCOC(C)=O + ClCl (chlorine) ⇌ C#CC(O)C(=O)OC(Cl)OC(C)=O + Cl (hydrogen chloride): chlorination of a saturated carbon; -26.8
C#CC(O)C(=O)OCOC(C)=O + O (water) ⇌ C#CC(O)C(=O)O + CC(=O)OCO: hydrolysis of the C(=O)-O bond; -1.3
C#CC(O)C(=O)OCOC(C)=O + ClCl (chlorine) ⇌ C#CC(O)C(=O)OCOC(=O)CCl + Cl (hydrogen chloride): chlorination of a saturated carbon; -22.5
C#CC(O)C(=O)OCOC(C)=O + C (methane) ⇌ C#CC(O)C(=O)OCOC=O + CC (ethane): exchange of groups with methane; 11.0
C#CC(O)C(=O)OCSC ⇌ C#CC(=O)C(=O)OCSC + [H][H] (hydrogen): loss of hydrogen from the alcohol; 23.2
C#CC(O)C(=O)OCSC + O (water) ⇌ C#CC(O)C(=O)O + CSCO: hydrolysis of the C(=O)-O bond; 2.4
C#CC(O)C(=O)OCSC + C (methane) ⇌ C#CC(C)O + CSCOC=O: exchange of groups with methane; 6.3
C#CC(O)C(=O)OCSC + ClCl (chlorine) ⇌ C#CC(O)C(=O)OCSCCl + Cl (hydrogen chloride): chlorination of a saturated carbon; -26.7
C#CCOC(=O)C(O)C#C + C (methane) ⇌ C#CCO (hydroxymethylacetylene) + C#CCOC(C)=O: exchange of groups with methane; 2.0
C#CCOC(=O)C(O)C#C + [H][H] (hydrogen) ⇌ C#CC(O)C(=O)OCC=C: hydrogenation of the C#C bond to C=C; -43.6
C#CCOC(=O)C(O)C#C + ClCl (chlorine) ⇌ C#CCOC(=O)C(O)(Cl)C#C + Cl (hydrogen chloride): chlorination of a saturated carbon; -27.7
C#CCOC(=O)C(O)C#C + O (water) ⇌ C#CC(O)C(=O)O + C#CCO (hydroxymethylacetylene): hydrolysis of the C(=O)-O bond; 3.3
C#CCOC(=O)C(O)C#N + ClCl (chlorine) ⇌ C#CC(Cl)OC(=O)C(O)C#N + Cl (hydrogen chloride): chlorination of a saturated carbon; -25.0
C#CCOC(=O)C(O)C#N + [H][H] (hydrogen) ⇌ C=CCOC(=O)C(O)C#N: hydrogenation of the C#C bond to C=C; -43.9
C#CCOC(=O)C(O)C#N + O (water) ⇌ C#CCO (hydroxymethylacetylene) + N#CC(O)C(=O)O: hydrolysis of the C(=O)-O bond; 3.6
C#CCOC(=O)C(O)C#N + ClCl (chlorine) ⇌ C#CCOC(=O)C(O)(Cl)C#N + Cl (hydrogen chloride): chlorination of a saturated carbon; -25.6
C#CCOC(=O)C(O)C(=O)OC + C (methane) ⇌ C#CC (propyne) + COC(=O)C(O)C(=O)OC: exchange of groups with methane; 0.0
C#CCOC(=O)C(O)C(=O)OC + O (water) ⇌ C#CCOC(=O)C(O)C(=O)O + CO (methanol): hydrolysis of the C(=O)-O bond; 4.6
C#CCOC(=O)C(O)C(=O)OC + ClCl (chlorine) ⇌ C#CCOC(=O)C(O)C(=O)OCCl + Cl (hydrogen chloride): chlorination of a saturated carbon; -27.6
C#CCOC(=O)C(O)C(=O)OC ⇌ C#CCOC(=O)C(=O)C(=O)OC + [H][H] (hydrogen): loss of hydrogen from the alcohol; 28.4
C#CCOC(=O)C(O)C(C)C + O (water) ⇌ C#CCO (hydroxymethylacetylene) + CC(C)C(O)C(=O)O: hydrolysis of the C(=O)-O bond; 3.5
C#CCOC(=O)C(O)C(C)C + C (methane) ⇌ C#CCOC=O + CC(C)C(C)O: exchange of groups with methane; 10.5
C#CCOC(=O)C(O)C(C)C + ClCl (chlorine) ⇌ C#CCOC(=O)C(O)C(C)CCl + Cl (hydrogen chloride): chlorination of a saturated carbon; -28.4
C#CCOC(=O)C(O)C(C)C + C (methane) ⇌ C#CCOC(=O)C(C)O + CCC (propane): exchange of groups with methane; 5.1
C#CCOC(=O)C(O)C(F)(F)F + ClCl (chlorine) ⇌ C#CCOC(=O)C(O)(Cl)C(F)(F)F + Cl (hydrogen chloride): chlorination of a saturated carbon; -26.1
C#CCOC(=O)C(O)C(F)(F)F + C (methane) ⇌ C#CCOC(C)=O + OCC(F)(F)F: exchange of groups with methane; 0.4
C#CCOC(=O)C(O)C(F)(F)F ⇌ C#CCOC(=O)C(=O)C(F)(F)F + [H][H] (hydrogen): loss of hydrogen from the alcohol; 31.0
C#CCOC(=O)C(O)C(F)(F)F + O (water) ⇌ C#CCO (hydroxymethylacetylene) + O=C(O)C(O)C(F)(F)F: hydrolysis of the C(=O)-O bond; 3.5
C#CCOC(=O)C(O)C=C + Cl (hydrogen chloride) ⇌ C#CCOC(=O)C(O)C(C)Cl: addition of hydrogen chloride to the C=C bond; -18.2
C#CCOC(=O)C(O)C=C ⇌ C#CCOC(=O)C(=O)C=C + [H][H] (hydrogen): loss of hydrogen from the alcohol; 20.8
C#CCOC(=O)C(O)C=C + C (methane) ⇌ C#CCOC(=O)CO + C=CC (propene): exchange of groups with methane; 4.8
C#CCOC(=O)C(O)C=C + [H][H] (hydrogen) ⇌ C=CCOC(=O)C(O)C=C: hydrogenation of the C#C bond to C=C; -43.5
C#CCOC(=O)C(O)C=O + ClCl (chlorine) ⇌ C#CC(Cl)OC(=O)C(O)C=O + Cl (hydrogen chloride): chlorination of a saturated carbon; -26.0
C#CCOC(=O)C(O)C=O + OO (hydrogen peroxide) ⇌ C#CCOC(=O)C(O)C(=O)O + O (water): oxidation of the C(=O)-H group with hydrogen peroxide; -87.3
C#CCOC(=O)C(O)C=O + [H][H] (hydrogen) ⇌ C=CCOC(=O)C(O)C=O: hydrogenation of the C#C bond to C=C; -43.6
C#CCOC(=O)C(O)C=O + ClCl (chlorine) ⇌ C#CCOC(=O)C(O)(Cl)C=O + Cl (hydrogen chloride): chlorination of a saturated carbon; -28.8
C#CCOC(=O)C(O)CC ⇌ C#CCOC(=O)C(=O)CC + [H][H] (hydrogen): loss of hydrogen from the alcohol; 21.8
C#CCOC(=O)C(O)CC + ClCl (chlorine) ⇌ C#CC(Cl)OC(=O)C(O)CC + Cl (hydrogen chloride): chlorination of a saturated carbon; -26.3
C#CCOC(=O)C(O)CC + ClCl (chlorine) ⇌ C#CCOC(=O)C(O)CCCl + Cl (hydrogen chloride): chlorination of a saturated carbon; -28.5
C#CCOC(=O)C(O)CC + C (methane) ⇌ C#CC (propyne) + CCC(O)C(=O)OC: exchange of groups with methane; -0.1
C#CCOC(=O)C(O)CN + C (methane) ⇌ C#CCOC(=O)C(C)O + CN (methylamine): exchange of groups with methane; 6.4
C#CCOC(=O)C(O)CN + [H][H] (hydrogen) ⇌ C=CCOC(=O)C(O)CN: hydrogenation of the C#C bond to C=C; -43.2
C#CCOC(=O)C(O)CN + C (methane) ⇌ C#CCOC(C)=O + NCCO (ethanolamine): exchange of groups with methane; 5.2
C#CCOC(=O)C(O)CN + ClCl (chlorine) ⇌ C#CCOC(=O)C(O)C(N)Cl + Cl (hydrogen chloride): chlorination of a saturated carbon; -33.2
C#CCOC(=O)C(O)N(C)C + C (methane) ⇌ C#C (acetylene) + CCOC(=O)C(O)N(C)C: exchange of groups with methane; 2.0
C#CCOC(=O)C(O)N(C)C + O (water) ⇌ C#CCO (hydroxymethylacetylene) + CN(C)C(O)C(=O)O: hydrolysis of the C(=O)-O bond; 1.7
C#CCOC(=O)C(O)N(C)C + C (methane) ⇌ C#CC (propyne) + COC(=O)C(O)N(C)C: exchange of groups with methane; 0.0
C#CCOC(=O)C(O)N(C)C + ClCl (chlorine) ⇌ C#CC(Cl)OC(=O)C(O)N(C)C + Cl (hydrogen chloride): chlorination of a saturated carbon; -26.0